## Electron affinities of radicals, calculated (gas phase, 298.15 K, machine-learned potential, ±0.6 kcal/mol)

| radical | anion | electron affinity (kcal/mol) |
| --- | --- | --- |
| NS(=O)(=O)[C]1CCC(B(O)O)CN1 | NS(=O)(=O)[C-]1CCC(B(O)O)CN1 | 32.2 |
| [NH]S(=O)(=O)C1CCC(B(O)O)CN1 | [NH-]S(=O)(=O)C1CCC(B(O)O)CN1 | 76.2 |
| [NH]S(=O)(=O)C1CC2OCCC21 | [NH-]S(=O)(=O)C1CC2OCCC21 | 78.6 |
| NS(=O)(=O)C1CCC(B([O])O)CN1 | NS(=O)(=O)C1CCC(B([O-])O)CN1 | 81.7 |